**Effects of one substituent, calculated (gas phase, 298.15 K, ±2 kJ/mol)**

**Bond dissociation enthalpy**

substituent: molecule | product | bond dissociation enthalpy (kJ/mol)
dimethylamino: CN(C)c1cc2cccc(N)c2[nH]1 | CN(C)c1cc2[c]ccc(N)c2[nH]1 + [H] | 473
acetoxy: CC(=O)Oc1cc2cccc(N)c2[nH]1 | CC(=O)Oc1cc2[c]ccc(N)c2[nH]1 + [H] | 477
ethynyl: C#Cc1cc2cccc(N)c2[nH]1 | C#Cc1cc2[c]ccc(N)c2[nH]1 + [H] | 477
fluoro: Nc1cccc2cc(F)[nH]c12 | Nc1cc[c]c2cc(F)[nH]c12 + [H] | 477
chloro: Nc1cccc2cc(Cl)[nH]c12 | Nc1cc[c]c2cc(Cl)[nH]c12 + [H] | 477

diazomethyl: CC(C)C=[N+]=[N-] | C[C](C)C=[N+]=[N-] + [H] | 297
peroxycarboxy: CC(C)C(=O)OO | C[C](C)C(=O)OO + [H] | 378
carbamoyl: CC(C)C(N)=O | C[C](C)C(N)=O + [H] | 381
isopropyl: CC(C)C(C)C | C[C](C)C(C)C + [H] | 404
benzyl: CC(C)Cc1ccccc1 | C[C](C)Cc1ccccc1 + [H] | 405

**Loss of hydrogen from the alcohol**

substituent: molecule | product | reaction enthalpy (kJ/mol)
mercapto: COCC(O)S | COCC(=O)S + [H][H] | 46
vinyl: C=CC(O)COC | C=CC(=O)COC + [H][H] | 68
propynyl: CC#CC(O)COC | CC#CC(=O)COC + [H][H] | 71
methyl: COCC(C)O | COCC(C)=O + [H][H] | 72
4-nitrophenyl: COCC(O)c1ccc([N+](=O)[O-])cc1 | COCC(=O)c1ccc([N+](=O)[O-])cc1 + [H][H] | 77